# Computed geometry and vibrations of CC(=O)N[C@@]1(Cl)Cc2c(/C=N/O)n[nH]c2C[C@H]1F, C10H12ClFN4O2 (gas phase, Å, at the energy minimum)

Frequencies (harmonic, cm-1): 39, 49, 55, 74, 81, 87, 111, 137, 156, 196, 221, 250, 269, 297, 317, 334, 365, 384, 394, 408, 419, 437, 459, 505, 513, 533, 588, 623, 657, 675, 704, 725, 751, 791, 850, 894, 923, 958, 965, 990, 1004, 1008, 1042, 1059, 1082, 1086, 1155, 1184, 1209, 1236, 1237, 1257, 1266, 1276, 1297, 1340, 1377, 1389, 1392, 1405, 1417, 1448, 1470, 1478, 1480, 1497, 1525, 1543, 1566, 1643, 1685, 1770, 3042, 3057, 3058, 3103, 3103, 3135, 3149, 3156, 3164, 3632, 3678, 3846
Zero-point energy: 143.1 kcal/mol
Entropy at 298.15 K (vibrations below 60 cm^-1 counted as 60): 561.8 J/(mol K)
Rotational constants (GHz): 0.607, 0.250, 0.208

30
CC(=O)N[C@@]1(Cl)Cc2c(/C=N/O)n[nH]c2C[C@H]1F
C 1.8478 3.3097 -2.5537
C 1.0852 2.9296 -1.3097
O 0.6990 3.7514 -0.5050
N 0.8527 1.5831 -1.1721
C 0.0046 0.9872 -0.1906
Cl -1.7086 1.5555 -0.4164
C 0.0427 -0.5295 -0.3867
C -0.5879 -1.2239 0.7683
C -1.0703 -2.5434 0.9379
C -1.0999 -3.6514 0.0037
N -0.5766 -3.5214 -1.1553
O -0.7228 -4.7073 -1.8850
N -1.5534 -2.7287 2.1678
N -1.3799 -1.5452 2.7777
C -0.8041 -0.6174 1.9782
C -0.4936 0.7968 2.3149
C 0.4053 1.3873 1.2392
F 1.6932 0.8897 1.4246
H 1.1346 3.6656 -3.2959
H 2.5201 4.1263 -2.3106
H 2.4118 2.4810 -2.9762
H 1.1115 0.9923 -1.9430
H -0.4572 -0.7822 -1.3211
H 1.0909 -0.8246 -0.4785
H -1.5672 -4.5810 0.3135
H -0.2883 -4.4994 -2.7145
H -1.6741 -1.4434 3.7312
H -1.4051 1.3910 2.3820
H 0.0364 0.8835 3.2640
H 0.4532 2.4686 1.3114